Computed conformers (gas phase, atoms numbered as in the SMILES, hydrogens last, ±0.4 kJ/mol)

**NC[C@]12CCCN[C@H]1CS[C@H]2[N+](=O)[O-]**

conformer: shape | energy above the lowest (kJ/mol)
1: H15-N1-C2-C3 -167°; N1-C2-C3-C4 -61°; S10-C11-N12-O13 -149°; C2 on C3 equatorial; C11 on C3 axial; C9 on C8 equatorial; hydrogen bond N7-H···O14 2.21 Å | 0.0
2: H15-N1-C2-C3 97°; N1-C2-C3-C4 -169°; S10-C11-N12-O13 23°; C2 on C3 axial; C11 on C3 equatorial; C9 on C8 axial | 4.4
3: H15-N1-C2-C3 -84°; N1-C2-C3-C4 67°; S10-C11-N12-O13 33°; C2 on C3 equatorial; C11 on C3 axial; C9 on C8 equatorial; hydrogen bond N7-H···O13 2.23 Å | 4.8
4: H15-N1-C2-C3 65°; N1-C2-C3-C4 68°; S10-C11-N12-O13 -148°; C2 on C3 equatorial; C11 on C3 axial; C9 on C8 equatorial; hydrogen bond N7-H···O14 2.22 Å | 7.9
5: H15-N1-C2-C3 -177°; N1-C2-C3-C4 177°; S10-C11-N12-O13 -147°; C2 on C3 equatorial; C11 on C3 axial; C9 on C8 equatorial; hydrogen bond N7-H···O14 2.29 Å | 10.9

**NC[C@]12CCCN[C@H]1CS[C@@H]2[N+](=O)[O-]**

1: H15-N1-C2-C3 -83°; N1-C2-C3-C4 -56°; S10-C11-N12-O13 -45°; C2 on C3 axial; C11 on C3 equatorial; C9 on C8 axial | 0.0
2: H15-N1-C2-C3 -171°; N1-C2-C3-C4 176°; S10-C11-N12-O13 -32°; C2 on C3 equatorial; C11 on C3 axial; C9 on C8 equatorial; hydrogen bond N1-H···O13 2.28 Å | 12.5
3: H15-N1-C2-C3 60°; N1-C2-C3-C4 151°; S10-C11-N12-O13 -50°; C2 on C3 axial; C11 on C3 equatorial; C9 on C8 axial | 12.6
4: H15-N1-C2-C3 -79°; N1-C2-C3-C4 70°; S10-C11-N12-O13 -24°; C2 on C3 equatorial; C11 on C3 axial; C9 on C8 equatorial | 12.9

**NC[C@]12CCCN[C@@H]1CS[C@H]2[N+](=O)[O-]**

1: H15-N1-C2-C3 80°; N1-C2-C3-C4 -58°; S10-C11-N12-O13 -139°; C2 on C3 axial; C11 on C3 equatorial; C9 on C8 equatorial | 0.0
2: H15-N1-C2-C3 -165°; N1-C2-C3-C4 -59°; S10-C11-N12-O13 -139°; C2 on C3 axial; C11 on C3 equatorial; C9 on C8 equatorial | 4.2
3: H15-N1-C2-C3 -92°; N1-C2-C3-C4 -65°; S10-C11-N12-O13 -138°; C2 on C3 axial; C11 on C3 equatorial; C9 on C8 equatorial | 9.4
4: H15-N1-C2-C3 174°; N1-C2-C3-C4 60°; S10-C11-N12-O13 45°; C2 on C3 axial; C11 on C3 equatorial; C9 on C8 equatorial; hydrogen bond N1-H···N7 2.23 Å | 12.4
5: H15-N1-C2-C3 -71°; N1-C2-C3-C4 166°; S10-C11-N12-O13 44°; C2 on C3 axial; C11 on C3 equatorial; C9 on C8 equatorial | 16.5

**Nc1cnc([C@H](O)c2cc3[nH]cnc3cn2)cn1**

1: H19-N1-C2-C3 164°; N4-C5-C6-O7 -160°; C5-C6-O7-H23 -124°; C5-C6-C8-C9 -58°; hydrogen bond O7-H···N16 1.90 Å | 0.0
2: H19-N1-C2-C3 -29°; N4-C5-C6-O7 -163°; C5-C6-O7-H23 -119°; C5-C6-C8-C9 -64°; hydrogen bond O7-H···N16 1.90 Å | 0.4
3: H19-N1-C2-C3 -28°; N4-C5-C6-O7 10°; C5-C6-O7-H23 -7°; C5-C6-C8-C9 111°; hydrogen bond O7-H···N4 1.95 Å | 0.8
4: H19-N1-C2-C3 -164°; N4-C5-C6-O7 6°; C5-C6-O7-H23 -4°; C5-C6-C8-C9 110°; hydrogen bond O7-H···N4 1.93 Å | 0.9
5: H19-N1-C2-C3 164°; N4-C5-C6-O7 6°; C5-C6-O7-H23 -3°; C5-C6-C8-C9 109°; hydrogen bond O7-H···N4 1.93 Å | 0.9